**Computed enthalpies of isomers (gas phase, 298.15 K)**

C9H11O4P (±3 kJ/mol)

| isomer | enthalpy above the lowest of these (kJ/mol) |
| --- | --- |
| C=CCc1cccc(OP(=O)(O)O)c1 | 18.4 |
| O=C(Cc1ccccc1)CP(=O)(O)O | 7.3 |
| Cc1ccc(/C=C\OP(=O)(O)O)cc1 | 2.8 |
| COP(=O)(OC)c1ccc(C=O)cc1 | 135.6 |
| C=C(C)c1cccc(OP(=O)(O)O)c1 | 0.0 |

C5H10O2 (±0.7 kJ/mol)

| isomer | enthalpy above the lowest of these (kJ/mol) |
| --- | --- |
| COC/C=C/CO | 0.0 |
| COC/C=C\CO | 3.6 |

C4H10BNO2S (±1.7 kJ/mol)

| isomer | enthalpy above the lowest of these (kJ/mol) |
| --- | --- |
| CN(C)CC(=S)B(O)O | 156.9 |
| OB(O)N1CCCSC1 | 0.0 |
| C/N=C(\CSC)B(O)O | 129.3 |

C12H10ClFN2O2S (±1.2 kJ/mol)

| isomer | enthalpy above the lowest of these (kJ/mol) |
| --- | --- |
| CS/C(=N/[C@]1(C#N)CO1)c1cc(F)c(Cl)c(CO)c1 | 0.0 |
| CS/C(=N\[C@]1(C#N)CO1)c1cc(F)c(Cl)c(CO)c1 | 13.3 |

C7H14FNO (±1.9 kJ/mol)

| isomer | enthalpy above the lowest of these (kJ/mol) |
| --- | --- |
| CC(C)CC(=O)N(C)CF | 0.0 |
| CN(/C=C/CCO)CCF | 146.3 |
| CC(C)CN(C)C(=O)CF | 30.4 |

C11H14OS (±1 kJ/mol)

| isomer | enthalpy above the lowest of these (kJ/mol) |
| --- | --- |
| C=C(CC)CO/C=C\c1cccs1 | 0.0 |
| C=C(CC)CO/C=C/c1cccs1 | 3.9 |